Computed conformers (gas phase, atoms numbered as in the SMILES, hydrogens last, ±0.4 kJ/mol):

**CN1CCCC[C@H]1Cl**

conformer	shape	ΔE (kJ/mol)
1	C1 on N2 equatorial; Cl8 on C7 axial	0.00
2	C1 on N2 equatorial; Cl8 on C7 equatorial	24.74
3	differs in other angles	26.01

**COC(=O)[C@H]1C[C@@H]1C[C@H]1N[C@@H](C)CO1**

conformer	shape	ΔE (kJ/mol)
1	C1-O2-C3-O4 0°; O2-C3-C5-C6 150°; C6-C7-C8-C9 92°; C7-C8-C9-N10 -55°	0.00
2	C1-O2-C3-O4 0°; O2-C3-C5-C6 150°; C6-C7-C8-C9 -153°; C7-C8-C9-N10 -180°	1.91
3	C1-O2-C3-O4 0°; O2-C3-C5-C6 149°; C6-C7-C8-C9 85°; C7-C8-C9-N10 67°	3.07
4	C1-O2-C3-O4 0°; O2-C3-C5-C6 147°; C6-C7-C8-C9 80°; C7-C8-C9-N10 172°	4.49
5	C1-O2-C3-O4 0°; O2-C3-C5-C6 148°; C6-C7-C8-C9 -13°; C7-C8-C9-N10 178°	7.00

**CS(=O)(=O)/C=C/C=N/C(F)(F)F**

conformer	shape	ΔE (kJ/mol)
1	C1-S2-C5-C6 -115°; C5-C6-C7-N8 -179°; C7-N8-C9-F10 -120°	0.00
2	C1-S2-C5-C6 117°; C5-C6-C7-N8 6°; C7-N8-C9-F10 1°	5.39

**CS(=O)(=O)/C=C/C=N\C(F)(F)F**

conformer	shape	ΔE (kJ/mol)
1	C1-S2-C5-C6 -113°; C5-C6-C7-N8 -177°; C7-N8-C9-F10 -61°	0.00
2	C1-S2-C5-C6 115°; C5-C6-C7-N8 61°; C7-N8-C9-F10 45°	13.19
3	C1-S2-C5-C6 -118°; C5-C6-C7-N8 50°; C7-N8-C9-F10 163°	17.31

**CP(C)CC(=N)OCCO**

conformer	shape	ΔE (kJ/mol)
1	C1-P2-C4-C5 59°; P2-C4-C5-N6 -86°; C4-C5-O7-C8 175°; C5-O7-C8-C9 81°; O7-C8-C9-O10 -85°; hydrogen bond O10-H···N6 1.89 Å	0.00
2	C1-P2-C4-C5 43°; P2-C4-C5-N6 87°; C4-C5-O7-C8 170°; C5-O7-C8-C9 75°; O7-C8-C9-O10 -94°; hydrogen bond O10-H···N6 1.90 Å	0.24
3	C1-P2-C4-C5 -173°; P2-C4-C5-N6 -45°; C4-C5-O7-C8 175°; C5-O7-C8-C9 72°; O7-C8-C9-O10 -96°; hydrogen bond O10-H···N6 1.90 Å	3.01
4	C1-P2-C4-C5 -75°; P2-C4-C5-N6 -40°; C4-C5-O7-C8 -175°; C5-O7-C8-C9 -72°; O7-C8-C9-O10 96°; hydrogen bond O10-H···N6 1.90 Å	3.47
5	C1-P2-C4-C5 56°; P2-C4-C5-N6 -88°; C4-C5-O7-C8 -177°; C5-O7-C8-C9 178°; O7-C8-C9-O10 63°	5.62

**CP(C)C[C@H](C(=O)O)c1ccc(Cl)cc1**

conformer	shape	ΔE (kJ/mol)
1	C1-P2-C4-C5 -92°; P2-C4-C5-C6 -177°; C4-C5-C6-O7 -33°; C5-C6-O8-H25 177°; C4-C5-C9-C10 -106°	0.00
2	C1-P2-C4-C5 -83°; P2-C4-C5-C6 -69°; C4-C5-C6-O7 -39°; C5-C6-O8-H25 177°; C4-C5-C9-C10 -116°	3.14
3	C1-P2-C4-C5 177°; P2-C4-C5-C6 -79°; C4-C5-C6-O7 -39°; C5-C6-O8-H25 176°; C4-C5-C9-C10 -115°	4.23
4	C1-P2-C4-C5 171°; P2-C4-C5-C6 179°; C4-C5-C6-O7 -32°; C5-C6-O8-H25 177°; C4-C5-C9-C10 -115°	4.46
5	C1-P2-C4-C5 41°; P2-C4-C5-C6 -82°; C4-C5-C6-O7 -32°; C5-C6-O8-H25 176°; C4-C5-C9-C10 -119°	5.58